Vibrations (computed, isolated molecules, harmonic):

CC(=O)O[P@H]CC(F)F, C4H7F2O2P

Vibrational wavenumbers, cm⁻¹: 28, 54, 61, 91, 137, 163, 211, 294, 372, 400, 468, 560, 597, 614, 715, 751, 776, 868, 950, 1018, 1023, 1043, 1074, 1096, 1143, 1224, 1270, 1280, 1392, 1411, 1425, 1454, 1478, 1487, 1790, 2431, 3058, 3066, 3107, 3129, 3141, 3184
Zero-point energy: 298.1 kJ/mol
Entropy at 298.15 K (vibrations below 60 cm^-1 counted as 60): 429.8 J/(mol K)
Rotational constants (GHz): 2.208, 0.764, 0.703

O=C(Cc1ccccc1)C[C@H](O)c1ccco1, C14H14O3

Vibrational wavenumbers, cm⁻¹: 26, 29, 43, 63, 72, 96, 175, 203, 212, 219, 310, 338, 347, 409, 459, 468, 481, 514, 596, 606, 611, 626, 634, 671, 710, 730, 747, 775, 816, 827, 852, 859, 878, 898, 922, 934, 950, 961, 988, 1006, 1014, 1019, 1027, 1050, 1089, 1100, 1118, 1123, 1168, 1173, 1201, 1208, 1217, 1232, 1244, 1250, 1291, 1300, 1335, 1363, 1365, 1401, 1418, 1447, 1468, 1478, 1489, 1532, 1551, 1633, 1643, 1651, 1751, 3039, 3052, 3057, 3101, 3122, 3171, 3177, 3186, 3197, 3207, 3258, 3277, 3292, 3717
Zero-point energy: 659.5 kJ/mol
Entropy at 298.15 K (vibrations below 60 cm^-1 counted as 60): 511.8 J/(mol K)
Rotational constants (GHz): 0.695, 0.451, 0.335

O=C(O)N(CO)OC(F)(F)F, C3H4F3NO4

Vibrational wavenumbers, cm⁻¹: 59, 78, 97, 105, 131, 243, 261, 333, 392, 472, 485, 498, 548, 567, 609, 639, 674, 720, 804, 825, 907, 991, 1093, 1118, 1155, 1217, 1237, 1267, 1311, 1332, 1410, 1432, 1477, 1500, 1797, 3098, 3182, 3798, 3811
Zero-point energy: 249.2 kJ/mol
Entropy at 298.15 K (vibrations below 60 cm^-1 counted as 60): 422.9 J/(mol K)
Rotational constants (GHz): 1.760, 0.838, 0.665

O=C(O)c1scc(/C(=N\O)NC[C@]23CCO[C@H]2CC3)c1B(O)O, C13H17BN2O6S

Vibrational wavenumbers, cm⁻¹: 12, 19, 25, 38, 45, 61, 72, 88, 118, 133, 154, 190, 208, 219, 228, 237, 255, 270, 294, 307, 328, 342, 354, 372, 413, 432, 445, 448, 473, 489, 552, 580, 583, 593, 600, 633, 649, 667, 683, 717, 732, 738, 760, 786, 796, 813, 819, 833, 846, 904, 905, 916, 948, 957, 975, 985, 1000, 1020, 1030, 1075, 1084, 1096, 1127, 1140, 1146, 1158, 1175, 1193, 1202, 1204, 1231, 1237, 1242, 1262, 1272, 1288, 1290, 1307, 1334, 1348, 1355, 1363, 1380, 1388, 1394, 1424, 1467, 1476, 1482, 1492, 1501, 1524, 1533, 1543, 1567, 1683, 1767, 3021, 3022, 3060, 3063, 3064, 3080, 3097, 3113, 3116, 3131, 3141, 3245, 3616, 3661, 3774, 3815, 3845
Zero-point energy: 817.6 kJ/mol
Entropy at 298.15 K (vibrations below 60 cm^-1 counted as 60): 650.6 J/(mol K)
Rotational constants (GHz): 0.395, 0.143, 0.132

C=C[C@H](F)O/C=C/c1ccc(C#N)cc1, C12H10FNO

Vibrational wavenumbers, cm⁻¹: 32, 36, 65, 86, 94, 129, 150, 178, 232, 260, 310, 350, 397, 408, 411, 464, 485, 550, 559, 599, 618, 657, 697, 735, 769, 826, 850, 868, 889, 933, 960, 966, 976, 989, 1008, 1030, 1038, 1073, 1130, 1184, 1199, 1211, 1226, 1263, 1305, 1311, 1332, 1352, 1365, 1374, 1382, 1442, 1482, 1548, 1601, 1657, 1692, 1708, 2278, 3064, 3153, 3186, 3191, 3192, 3198, 3209, 3210, 3214, 3249
Zero-point energy: 499.9 kJ/mol
Entropy at 298.15 K (vibrations below 60 cm^-1 counted as 60): 495.3 J/(mol K)
Rotational constants (GHz): 2.562, 0.193, 0.186

C=C[C@H](F)O/C=C\c1ccc(C#N)cc1, C12H10FNO

Vibrational wavenumbers, cm⁻¹: 19, 27, 54, 69, 93, 118, 139, 202, 220, 255, 332, 361, 387, 407, 410, 483, 522, 548, 572, 594, 653, 678, 689, 732, 767, 793, 843, 852, 863, 935, 940, 968, 977, 994, 1008, 1040, 1049, 1068, 1134, 1158, 1199, 1214, 1225, 1232, 1286, 1310, 1323, 1350, 1366, 1378, 1438, 1458, 1483, 1547, 1599, 1656, 1704, 1714, 2277, 3062, 3153, 3177, 3184, 3190, 3197, 3203, 3210, 3246, 3250
Zero-point energy: 500.0 kJ/mol
Entropy at 298.15 K (vibrations below 60 cm^-1 counted as 60): 498.7 J/(mol K)
Rotational constants (GHz): 1.370, 0.237, 0.210